## Bonds broken and formed (computed, isolated molecules, 298.15 K, bond dissociation enthalpies in kJ/mol, ±2 kJ/mol)

CC(O)C(=O)OCN + hydrogen peroxide, OO -> NCOO + lactic acid, CC(O)C(=O)O: ΔH -12.9 kJ/mol
  broken: O-C in CC(O)C(=O)OCN 426.9, O-O in hydrogen peroxide, OO 209.5
  formed: O-O in NCOO 188.3, C-O in lactic acid, CC(O)C(=O)O 461.0